Enthalpies of homolysis of FCCn1ncc(Cl)n1 (computed, isolated molecules, 298.15 K, ±2 kJ/mol):

bond: radicals formed | enthalpy of homolysis (kJ/mol)
C-C: [CH2]F + [CH2]n1ncc(Cl)n1 | 355
C-H: FC[CH]n1ncc(Cl)n1 + hydrogen atom ([H]) | 393
C-N: [CH2]CF + ClC1=N[N]N=C1 | 400
C-Cl: FCCn1n[c]cn1 + chlorine atom ([Cl]) | 421
C-H: F[CH]Cn1ncc(Cl)n1 + hydrogen atom ([H]) | 421
C-F: fluorine atom ([F]) + [CH2]Cn1ncc(Cl)n1 | 471
C-H: FCCn1n[c]c(Cl)n1 + hydrogen atom ([H]) | 508